**Conformers (computed, gas phase, atoms numbered as in the SMILES, hydrogens last, machine-learned potential, ±0.1 kcal/mol)**

CCO[C@@H]1C[C@H](B(O)OC(=O)OC)CN1

| conformer | shape | relative energy (kcal/mol) |
| --- | --- | --- |
| 1 | C1-C2-O3-C4 178°; C2-O3-C4-C5 -176°; C5-C6-B7-O8 120°; C6-B7-O8-H25 -179°; C6-B7-O9-C10 -180°; hydrogen bond O8-H···O11 1.86 Å | 0.00 |
| 2 | C1-C2-O3-C4 71°; C2-O3-C4-C5 173°; C5-C6-B7-O8 -38°; C6-B7-O8-H25 -3°; C6-B7-O9-C10 25°; hydrogen bond O8-H···O3 1.81 Å | 0.72 |
| 3 | C1-C2-O3-C4 79°; C2-O3-C4-C5 -177°; C5-C6-B7-O8 -8°; C6-B7-O8-H25 -178°; C6-B7-O9-C10 178°; hydrogen bond O8-H···O11 1.86 Å | 1.63 |
| 4 | C1-C2-O3-C4 85°; C2-O3-C4-C5 -168°; C5-C6-B7-O8 -58°; C6-B7-O8-H25 -179°; C6-B7-O9-C10 179°; hydrogen bond O8-H···O11 1.86 Å | 3.43 |

CCO[C@@H]1C[C@@](C#Cc2cnc[nH]2)(/C=N/c2ccsc2)CC[C@@H]1F

| conformer | shape | relative energy (kcal/mol) |
| --- | --- | --- |
| 1 | C1-C2-O3-C4 171°; C2-O3-C4-C5 -170°; C5-C6-C14-N15 130°; C14-N15-C16-C17 -22°; O3 on C4 equatorial; C7 on C6 equatorial; C14 on C6 axial; F24 on C23 axial | 0.00 |
| 2 | C1-C2-O3-C4 60°; C2-O3-C4-C5 178°; C5-C6-C14-N15 134°; C14-N15-C16-C17 143°; O3 on C4 equatorial; C7 on C6 equatorial; C14 on C6 axial; F24 on C23 axial | 1.21 |
| 3 | C1-C2-O3-C4 -67°; C2-O3-C4-C5 -70°; C5-C6-C14-N15 132°; C14-N15-C16-C17 142°; O3 on C4 equatorial; C7 on C6 equatorial; C14 on C6 axial; F24 on C23 axial | 1.54 |
| 4 | C1-C2-O3-C4 108°; C2-O3-C4-C5 63°; C5-C6-C14-N15 133°; C14-N15-C16-C17 142°; O3 on C4 equatorial; C7 on C6 equatorial; C14 on C6 axial; F24 on C23 axial | 2.65 |

CCO[C@@H]1C[C@@](C#Cc2cnc[nH]2)(/C=N\c2ccsc2)CC[C@@H]1F

| conformer | shape | relative energy (kcal/mol) |
| --- | --- | --- |
| 1 | C1-C2-O3-C4 -179°; C2-O3-C4-C5 -142°; C5-C6-C14-N15 -43°; C14-N15-C16-C17 120°; O3 on C4 axial; C7 on C6 axial; C14 on C6 equatorial; F24 on C23 equatorial | 0.00 |
| 2 | C1-C2-O3-C4 -171°; C2-O3-C4-C5 -70°; C5-C6-C14-N15 -41°; C14-N15-C16-C17 -65°; O3 on C4 axial; C7 on C6 axial; C14 on C6 equatorial; F24 on C23 equatorial | 0.06 |
| 3 | C1-C2-O3-C4 180°; C2-O3-C4-C5 -143°; C5-C6-C14-N15 -40°; C14-N15-C16-C17 -64°; O3 on C4 axial; C7 on C6 axial; C14 on C6 equatorial; F24 on C23 equatorial | 0.57 |
| 4 | C1-C2-O3-C4 83°; C2-O3-C4-C5 -140°; C5-C6-C14-N15 159°; C14-N15-C16-C17 -121°; O3 on C4 axial; C7 on C6 axial; C14 on C6 equatorial; F24 on C23 equatorial | 2.15 |
| 5 | C1-C2-O3-C4 173°; C2-O3-C4-C5 -176°; C5-C6-C14-N15 159°; C14-N15-C16-C17 -123° | 6.23 |

CCO[C@@H]1C[C@@](C#Cc2cnc[nH]2)(/C=N\c2ccsc2)CC[C@H]1F

| conformer | shape | relative energy (kcal/mol) |
| --- | --- | --- |
| 1 | C1-C2-O3-C4 -179°; C2-O3-C4-C5 -84°; C5-C6-C14-N15 -38°; C14-N15-C16-C17 129°; O3 on C4 equatorial; C7 on C6 equatorial; C14 on C6 axial; F24 on C23 equatorial | 0.00 |
| 2 | C1-C2-O3-C4 180°; C2-O3-C4-C5 -83°; C5-C6-C14-N15 -36°; C14-N15-C16-C17 -58°; O3 on C4 equatorial; C7 on C6 equatorial; C14 on C6 axial; F24 on C23 equatorial | 0.15 |
| 3 | C1-C2-O3-C4 177°; C2-O3-C4-C5 -149°; C5-C6-C14-N15 159°; C14-N15-C16-C17 -118°; O3 on C4 equatorial; C7 on C6 equatorial; C14 on C6 axial; F24 on C23 equatorial | 0.47 |
| 4 | C1-C2-O3-C4 168°; C2-O3-C4-C5 -157°; C5-C6-C14-N15 157°; C14-N15-C16-C17 68°; O3 on C4 equatorial; C7 on C6 equatorial; C14 on C6 axial; F24 on C23 equatorial | 0.97 |
| 5 | C1-C2-O3-C4 80°; C2-O3-C4-C5 -144°; C5-C6-C14-N15 157°; C14-N15-C16-C17 66°; O3 on C4 equatorial; C7 on C6 equatorial; C14 on C6 axial; F24 on C23 equatorial | 1.64 |